Binding of pairs of molecules, calculated (gas phase, best geometry found, against the relaxed molecules far apart, ±0.4 kJ/mol)

pair: binding energy (kJ/mol)
- CC#C[C@@H](C)N with CNC(C)=O: 25.0